## Reaction enthalpies from bond strengths, computed (gas phase, 298.15 K, bond dissociation enthalpies in kJ/mol, ±2 kJ/mol)

O=NC(CCl)c1ccco1 + Cl (hydrogen chloride) → Clc1ccco1 (2-chlorofuran) + O=NCCCl
Broken: C-C in O=NC(CCl)c1ccco1 338, Cl-H in Cl (hydrogen chloride) 431
Formed: C-Cl in Clc1ccco1 (2-chlorofuran) 423, C-H in O=NCCCl 294
ΔH = 769 - 717 = 52 kJ/mol